Reaction energies (calculated, gas phase, 298.15 K, ±0.6 kcal/mol)

reaction	reaction enthalpy (kcal/mol)	ΔG (kcal/mol)
CSc1ccno1 + chlorine, ClCl -> ClCSc1ccno1 + hydrogen chloride, Cl	-25.7	-25.1
Cc1cc(C(N)=O)no1 + chlorine, ClCl -> NC(=O)c1cc(CCl)on1 + hydrogen chloride, Cl	-23.4	-22.8